## Calculated bonds broken and formed (isolated molecules, 298.15 K, bond dissociation enthalpies in kcal/mol, ±0.6 kcal/mol)

C#Cc1cc([N+](=O)[O-])oc1CN + O → C#CO + NCc1ccc([N+](=O)[O-])o1: ΔH 22.7 kcal/mol
  broken: C-C in C#Cc1cc([N+](=O)[O-])oc1CN 146.9, O-H in O 118.6
  formed: C-O in C#CO 122.4, C-H in NCc1ccc([N+](=O)[O-])o1 120.4